Calculated reaction enthalpies from bond strengths (gas phase, 298.15 K, bond dissociation enthalpies in kJ/mol, from a machine-learned potential, ±2 kJ/mol)

C=CCN(C)C=C + CCl (chloromethane) -> C (methane) + C=CCN(C=C)CCl
Broken: H-C in C=CCN(C)C=C 381, C-Cl in CCl (chloromethane) 350
Formed: H-C in C (methane) 438, C-Cl in C=CCN(C=C)CCl 327
ΔH = 731 - 765 = -34 kJ/mol

C=CCN(C)C=CCl + F (hydrogen fluoride) -> CF (fluoromethane) + C=CCNC=CCl
Broken: C-N in C=CCN(C)C=CCl 279, F-H in F (hydrogen fluoride) 570
Formed: C-F in CF (fluoromethane) 461, N-H in C=CCNC=CCl 360
ΔH = 849 - 821 = 28 kJ/mol